Conformers of C[Si](C)(CCl)[C@H]1CN[C@H](/C=N\[C@@H]2CCc3[nH]cnc32)C1, computed (isolated molecules, atoms numbered as in the SMILES, hydrogens last, ±0.1 kcal/mol):

conformer	shape	relative energy (kcal/mol)
1	C1-Si2-C4-Cl5 -177°; C1-Si2-C6-C7 -63°; N8-C9-C10-N11 133°; C10-N11-C12-C13 -168°	0.00
2	C1-Si2-C4-Cl5 65°; C1-Si2-C6-C7 55°; N8-C9-C10-N11 124°; C10-N11-C12-C13 -169°	0.78
3	C1-Si2-C4-Cl5 -61°; C1-Si2-C6-C7 62°; N8-C9-C10-N11 126°; C10-N11-C12-C13 -169°	0.85
4	C1-Si2-C4-Cl5 -61°; C1-Si2-C6-C7 61°; N8-C9-C10-N11 127°; C10-N11-C12-C13 -169°	3.22